A relaxed molecule: calculated positions (Å); atoms in the order of the SMILES, hydrogens last

**O[C@@H]1O[C@H]1c1ccc(C(F)(F)F)cc1**

21
O[C@@H]1O[C@H]1c1ccc(C(F)(F)F)cc1
O -2.655 3.449 -0.815
C -2.172 2.169 -0.785
O -2.886 1.222 -0.027
C -1.540 1.561 0.391
C -0.520 0.492 0.287
C 0.693 0.628 0.963
C 1.670 -0.348 0.850
C 1.433 -1.473 0.065
C 2.501 -2.521 -0.021
F 3.670 -2.002 -0.420
F 2.187 -3.498 -0.875
F 2.725 -3.094 1.171
C 0.227 -1.622 -0.604
C -0.750 -0.638 -0.493
H -3.036 3.649 0.045
H -1.875 1.854 -1.777
H -1.501 2.164 1.292
H 0.871 1.500 1.579
H 2.610 -0.241 1.373
H 0.047 -2.501 -1.205
H -1.701 -0.751 -0.993